# Computed electron affinities of radicals (gas phase, 298.15 K, machine-learned potential, ±2 kJ/mol)

| radical | anion | electron affinity (kJ/mol) |
| --- | --- | --- |
| [O]c1nc[nH]n1 | [O-]c1nc[nH]n1 | 230 |
| OC1=N[N]C=N1 | Oc1nc[n-]n1 | 297 |
| [O]C(=O)c1cccc(C(=O)CO)c1 | O=C([O-])c1cccc(C(=O)CO)c1 | 390 |
| O=C(O)c1cccc(C(=O)[CH]O)c1 | O=C(O)c1cccc(C(=O)[CH-]O)c1 | 191 |
| [O]CC(=O)c1cccc(C(=O)O)c1 | O=C(O)c1cccc(C(=O)C[O-])c1 | 261 |
| [CH2]S(=O)(=O)OCC(=O)OCC1CC1 | [CH2-]S(=O)(=O)OCC(=O)OCC1CC1 | 243 |
| CS(=O)(=O)O[CH]C(=O)OCC1CC1 | CS(=O)(=O)O[CH-]C(=O)OCC1CC1 | 239 |
| CC(C)n1ncc([O])c1OC(=O)n1cnc(O)n1 | CC(C)n1ncc([O-])c1OC(=O)n1cnc(O)n1 | 236 |
| CC(C)n1ncc(O)c1OC(=O)n1cnc([O])n1 | CC(C)n1ncc(O)c1OC(=O)n1cnc([O-])n1 | 345 |
| [CH2]S(=O)(=O)C1CCCC(F)N1 | [CH2-]S(=O)(=O)C1CCCC(F)N1 | 234 |